# Bonds broken and formed, computed (isolated molecules, 298.15 K, bond dissociation enthalpies in kJ/mol, ±3 kJ/mol)

COC(Cc1ccc(Cl)cc1)(NC(C)=O)OC + Br -> Clc1ccc(CBr)cc1 + COC(NC(C)=O)OC: ΔH 38.6 kJ/mol
  broken: C-C in COC(Cc1ccc(Cl)cc1)(NC(C)=O)OC 321.8, Br-H in Br 364.7
  formed: C-Br in Clc1ccc(CBr)cc1 242.7, C-H in COC(NC(C)=O)OC 405.2